**Reaction thermochemistry, computed (gas phase, 298.15 K, ±0.7 kcal/mol)**

reaction: type, heat of reaction (kcal/mol), Gibbs energy of reaction (kcal/mol), log10 K
COC(=O)CN=CCC(C)=O + O ⇌ CC(=O)CC=NCC(=O)O + CO: hydrolysis of the C(=O)-O bond, 4.9, 3.5, -2.6
COC(=O)CN=CCC(C)=O + NO ⇌ COC(=O)CN=CCC(C)=NO + O: oxime formation, -10.9, -9.5, 6.9
COC(=O)CN=CCC(C)=O + C ⇌ CC=O + CCC=NCC(=O)OC: exchange of groups with methane, 9.2, 7.1, -5.2
COC(=O)CN=CCC(C)=O + ClCl ⇌ CC(=O)CC=NCC(=O)OCCl + Cl: chlorination of a saturated carbon, -26.2, -25.6, 18.8
COC(=O)CN=CCC(C)=O + ClCl ⇌ COC(=O)CN=CCC(=O)CCl + Cl: chlorination of a saturated carbon, -23.1, -21.4, 15.7
COC(=O)CN=CCC(C)=O + CN ⇌ CN=C(C)CC=NCC(=O)OC + O: imine formation with methylamine, -0.7, 0.3, -0.2
COC(=O)CN=CCC(C)=O + [H][H] ⇌ COC(=O)CNCCC(C)=O: hydrogenation of the C=N bond, -23.7, -13.8, 10.1
COC(=O)CN=CCC(C)=O + [H][H] ⇌ COC(=O)CN=CCC(C)O: hydrogenation of the C=O bond, -16.6, -6.9, 5.1